Calculated bonds broken and formed (isolated molecules, 298.15 K, bond dissociation enthalpies in kJ/mol, machine-learned potential, ±2 kJ/mol):

NCN=CCC(=O)O + Cl -> NCl + CN=CCC(=O)O
Broken: N-C in NCN=CCC(=O)O 322.5, Cl-H in Cl 431.1
Formed: N-Cl in NCl 256.4, C-H in CN=CCC(=O)O 373.2
ΔH = 753.6 - 629.6 = 124.0 kJ/mol

Nc1ccc(CN=Cc2ccc(Cl)cc2)cc1 + Cl -> NCl + Clc1ccc(C=NCc2ccccc2)cc1
Broken: N-C in Nc1ccc(CN=Cc2ccc(Cl)cc2)cc1 435.4, Cl-H in Cl 431.1
Formed: N-Cl in NCl 256.4, C-H in Clc1ccc(C=NCc2ccccc2)cc1 472.1
ΔH = 866.5 - 728.5 = 138.0 kJ/mol